Calculated electron affinities of radicals (isolated molecules, 298.15 K, ±2 kJ/mol)

{"radical": "CN(C)C[N]C(=O)c1cccc(F)c1", "anion": "CN(C)C[N-]C(=O)c1cccc(F)c1", "electron_affinity_kj_per_mol": 307}
{"radical": "CN(C)C[N]C(=O)c1cccc(N)c1", "anion": "CN(C)C[N-]C(=O)c1cccc(N)c1", "electron_affinity_kj_per_mol": 284}
{"radical": "CN(C)CNC(=O)c1cccc([NH])c1", "anion": "CN(C)CNC(=O)c1cccc([NH-])c1", "electron_affinity_kj_per_mol": 190}
{"radical": "CN(C)C[N]C(=O)c1cccc(O)c1", "anion": "CN(C)C[N-]C(=O)c1cccc(O)c1", "electron_affinity_kj_per_mol": 296}
{"radical": "CN(C)CNC(=O)c1cccc([O])c1", "anion": "CN(C)CNC(=O)c1cccc([O-])c1", "electron_affinity_kj_per_mol": 248}
{"radical": "CN(C)C[N]C(=O)c1cccc(S(C)(=O)=O)c1", "anion": "CN(C)C[N-]C(=O)c1cccc(S(C)(=O)=O)c1", "electron_affinity_kj_per_mol": 329}
{"radical": "[CH2]S(=O)(=O)c1cccc(C(=O)NCN(C)C)c1", "anion": "[CH2-]S(=O)(=O)c1cccc(C(=O)NCN(C)C)c1", "electron_affinity_kj_per_mol": 252}